Calculated bond dissociation enthalpies (gas phase, 298.15 K, some bonds left out, ±0.5 kcal/mol)

C#CCC(=O)SCCC(=O)O

bond,radicals formed,bond dissociation enthalpy (kcal/mol)
C-H,[C]#CCC(=O)SCCC(=O)O + [H] (hydrogen atom),133.8
C-C,[C]#C + [CH2]C(=O)SCCC(=O)O,117.2
O-H,C#CCC(=O)SCCC([O])=O + [H] (hydrogen atom),110.4
C-O,C#CCC(=O)SCC[C]=O + [OH] (hydroxyl radical),110.0
C-H,C#CCC(=O)S[CH]CC(=O)O + [H] (hydrogen atom),97.4
C-H,C#CCC(=O)SC[CH]C(=O)O + [H] (hydrogen atom),94.3
C-C,C#CCC(=O)SC[CH2] + O=[C]O,92.6
C-H,C#C[CH]C(=O)SCCC(=O)O + [H] (hydrogen atom),84.5
C-C,C#CCC(=O)S[CH2] + [CH2]C(=O)O,81.2
C-S,C#CCC(=O)[S] + [CH2]CC(=O)O,76.3
C-S,C#CC[C]=O + O=C(O)CC[S],76.2
C-C,C#C[CH2] + O=[C]SCCC(=O)O,70.1

C#CC(O)C(=O)OCC(=O)O

bond,radicals formed,bond dissociation enthalpy (kcal/mol)
C-H,[C]#CC(O)C(=O)OCC(=O)O + [H] (hydrogen atom),133.5
O-H,C#CC(O)C(=O)OCC([O])=O + [H] (hydrogen atom),112.1
O-H,C#CC([O])C(=O)OCC(=O)O + [H] (hydrogen atom),111.0
C-O,C#CC(O)C(=O)OC[C]=O + [OH] (hydroxyl radical),109.5
C-C,[C]#C + O=C(O)COC(=O)[CH]O,105.1
C-O,C#CC(O)[C]=O + [O]CC(=O)O,101.9
C-H,C#CC(O)C(=O)O[CH]C(=O)O + [H] (hydrogen atom),94.1
C-C,C#CC(O)C(=O)O[CH2] + O=[C]O,90.0
C-O,C#C[CH]C(=O)OCC(=O)O + [OH] (hydroxyl radical),78.3
C-C,C#C[CH]O + O=[C]OCC(=O)O,76.9
C-H,C#C[C](O)C(=O)OCC(=O)O + [H] (hydrogen atom),75.5

NNc1nnsn1

bond,radicals formed,bond dissociation enthalpy (kcal/mol)
C-N,[NH]N + [c]1nnsn1,93.7
N-H,[NH]Nc1nnsn1 + [H] (hydrogen atom),83.0
N-H,N[N]c1nnsn1 + [H] (hydrogen atom),77.6
N-N,[NH2] (amino radical) + [NH]c1nnsn1,61.8

CC(=O)COC(=O)COS(C)(=O)=O

bond,radicals formed,bond dissociation enthalpy (kcal/mol)
C-H,[CH2]S(=O)(=O)OCC(=O)OCC(C)=O + [H] (hydrogen atom),104.8
C-O,CC(=O)C[O] + CS(=O)(=O)OC[C]=O,100.3
C-H,[CH2]C(=O)COC(=O)COS(C)(=O)=O + [H] (hydrogen atom),96.0
C-H,CC(=O)COC(=O)[CH]OS(C)(=O)=O + [H] (hydrogen atom),94.8
C-C,CC(=O)CO[C]=O + [CH2]OS(C)(=O)=O,93.7
C-H,CC(=O)[CH]OC(=O)COS(C)(=O)=O + [H] (hydrogen atom),91.4
C-C,[CH3] (methyl radical) + CS(=O)(=O)OCC(=O)OC[C]=O,86.2
C-O,[CH2]C(C)=O + CS(=O)(=O)OCC([O])=O,85.6
O-S,CC(=O)COC(=O)C[O] + C[S](=O)=O,83.2
C-C,C[C]=O (acetyl radical) + [CH2]OC(=O)COS(C)(=O)=O,82.6
C-O,[CH2]C(=O)OCC(C)=O + CS([O])(=O)=O,82.2
C-S,CC(=O)COC(=O)CO[S](=O)=O + [CH3] (methyl radical),79.0

COC(=O)CC(=O)C=CCC1CC1

bond,radicals formed,bond dissociation enthalpy (kcal/mol)
C-H,COC(=O)CC(=O)[C]=CCC1CC1 + [H] (hydrogen atom),109.6
C-H,COC(=O)CC(=O)C=CCC1[CH]C1 + [H] (hydrogen atom),108.7
C-H,COC(=O)CC(=O)C=[C]CC1CC1 + [H] (hydrogen atom),107.1
C-H,COC(=O)CC(=O)C=CC[C]1CC1 + [H] (hydrogen atom),105.9
C-O,C[O] (methoxy radical) + O=[C]CC(=O)C=CCC1CC1,100.7
C-H,[CH2]OC(=O)CC(=O)C=CCC1CC1 + [H] (hydrogen atom),99.8
C-C,[CH]=CC(=O)CC(=O)OC + [CH2]C1CC1,99.5
C-C,COC(=O)C[C]=O + [CH]=CCC1CC1,98.4
C-H,COC(=O)[CH]C(=O)C=CCC1CC1 + [H] (hydrogen atom),95.4
C-O,[CH3] (methyl radical) + [O]C(=O)CC(=O)C=CCC1CC1,88.6
C-C,CO[C]=O + [CH2]C(=O)C=CCC1CC1,86.4
C-C,[CH2]C=CC(=O)CC(=O)OC + [CH]1CC1,82.2
C-H,COC(=O)CC(=O)C=C[CH]C1CC1 + [H] (hydrogen atom),80.2
C-C,[CH2]C(=O)OC + O=[C]C=CCC1CC1,78.1

CC(C)CNC(=O)NCC#N

bond,radicals formed,bond dissociation enthalpy (kcal/mol)
C-C,[CH2]NC(=O)NCC(C)C + [C]#N,111.2
N-H,CC(C)C[N]C(=O)NCC#N + [H] (hydrogen atom),103.0
C-H,[CH2]C(C)CNC(=O)NCC#N + [H] (hydrogen atom),101.9
N-H,CC(C)CNC(=O)[N]CC#N + [H] (hydrogen atom),101.5
C-H,C[C](C)CNC(=O)NCC#N + [H] (hydrogen atom),97.1
C-N,CC(C)C[NH] + N#CCN[C]=O,95.9
C-N,CC(C)CN[C]=O + N#CC[NH],94.1
C-H,CC(C)[CH]NC(=O)NCC#N + [H] (hydrogen atom),93.9
C-N,[CH2]C(C)C + N#CCNC([NH])=O,93.0
C-C,[CH3] (methyl radical) + C[CH]CNC(=O)NCC#N,88.9
C-H,CC(C)CNC(=O)N[CH]C#N + [H] (hydrogen atom),84.0
C-C,C[CH]C (isopropyl radical) + [CH2]NC(=O)NCC#N,82.7
C-N,CC(C)CNC([NH])=O + [CH2]C#N,79.9

CC(C(=O)O)S(C)(=O)=O

bond,radicals formed,bond dissociation enthalpy (kcal/mol)
O-H,CC(C([O])=O)S(C)(=O)=O + [H] (hydrogen atom),111.3
C-O,CC([C]=O)S(C)(=O)=O + [OH] (hydroxyl radical),110.2
C-H,[CH2]S(=O)(=O)C(C)C(=O)O + [H] (hydrogen atom),104.4
C-H,[CH2]C(C(=O)O)S(C)(=O)=O + [H] (hydrogen atom),101.0
C-H,C[C](C(=O)O)S(C)(=O)=O + [H] (hydrogen atom),95.2
C-C,[CH3] (methyl radical) + CS(=O)(=O)[CH]C(=O)O,90.0
C-C,C[CH]S(C)(=O)=O + O=[C]O,89.6
C-S,CC(C(=O)O)[S](=O)=O + [CH3] (methyl radical),73.3
C-S,C[CH]C(=O)O + C[S](=O)=O,61.8

N#Cc1cccc(NCC=O)c1

bond,radicals formed,bond dissociation enthalpy (kcal/mol)
C-C,[C]#N + O=CCNc1c[c]ccc1,134.1
C-H,N#Cc1[c]ccc(NCC=O)c1 + [H] (hydrogen atom),115.6
C-H,N#Cc1[c]c(NCC=O)ccc1 + [H] (hydrogen atom),114.5
C-H,N#Cc1cc[c]c(NCC=O)c1 + [H] (hydrogen atom),113.4
C-H,N#Cc1c[c]cc(NCC=O)c1 + [H] (hydrogen atom),113.2
C-N,N#Cc1c[c]ccc1 + [NH]CC=O,102.7
N-H,N#Cc1cccc([N]CC=O)c1 + [H] (hydrogen atom),92.1
C-H,N#Cc1cccc(NC[C]=O)c1 + [H] (hydrogen atom),91.1
C-H,N#Cc1cccc(N[CH]C=O)c1 + [H] (hydrogen atom),76.0
C-C,[CH2]Nc1cccc(C#N)c1 + [CH]=O (formyl radical),75.6
C-N,N#Cc1cccc([NH])c1 + [CH2]C=O,68.9